## Cross cut from germanium, Ge21H34, heated, 1.5 ps at each temperature, calculated

| temperature (K) | bonds left from before heating | pieces | outcome |
| --- | --- | --- | --- |
| 300 | 100% | 1 | holds its shape |
| 700 | 100% | 1 | holds its shape |
| 1100 | 100% | 1 | holds its shape |
| 1600 | 100% | 1 | holds its shape |
| 2200 | 100% | 1 | holds its shape |

Relaxed (Å):
Ge (-9.38, -1.29, -1.29); Ge (-8.05, -2.63, 0.20); Ge (-8.05, 0.18, -2.64); Ge (-6.69, -1.21, 1.58); Ge (-6.69, 1.57, -1.22); Ge (-5.32, 0.10, 0.10); Ge (-4.22, -1.42, -1.42); Ge (-2.87, -2.93, -0.11); Ge (-2.87, -0.12, -2.93); Ge (-1.53, -4.34, -1.53); Ge (-1.53, -1.55, -4.34); Ge (-1.46, -1.56, 1.29); Ge (-1.46, 1.28, -1.56); Ge (-0.16, -2.94, -2.93); Ge (-0.14, -0.14, -0.14); Ge (1.23, -1.55, -1.54); Ge (2.61, -2.89, -0.09); Ge (2.61, -0.10, -2.88); Ge (3.81, -1.42, 1.38); Ge (3.81, 1.37, -1.42); Ge (5.17, 0.06, 0.06); H (-10.23, -2.19, -2.18); H (-10.33, -0.44, -0.44); H (-7.13, -3.54, -0.62); H (-8.95, -3.52, 1.05); H (-7.13, -0.64, -3.54); H (-8.96, 1.03, -3.52); H (-7.58, -0.31, 2.43); H (-5.80, -2.04, 2.50); H (-7.58, 2.43, -0.33); H (-5.81, 2.50, -2.06); H (-4.25, 0.88, 0.86); H (-5.28, -2.20, -2.19); H (-3.80, -3.78, 0.76); H (-3.80, 0.75, -3.79); H (-2.45, -5.21, -2.39); H (-0.65, -5.25, -0.69); H (-2.45, -2.41, -5.21); H (-0.65, -0.71, -5.25); H (-2.33, -0.73, 2.24); H (-0.52, -2.42, 2.12); H (-2.33, 2.24, -0.75); H (-0.52, 2.11, -2.44); H (0.76, -3.81, -3.80); H (0.80, 0.73, 0.72); H (3.59, -3.71, -0.92); H (1.72, -3.85, 0.70); H (3.60, -0.94, -3.70); H (1.73, 0.68, -3.85); H (2.80, -0.60, 2.18); H (4.67, -2.21, 2.37); H (2.81, 2.18, -0.60); H (4.68, 2.35, -2.21); H (6.02, 0.96, 0.96); H (6.12, -0.79, -0.78)